**Conformers, computed (isolated molecules, atoms numbered as in the SMILES, hydrogens last, ±0.1 kcal/mol)**

COc1ccc(COc2nnsn2)cn1

conformer  shape                                                                      relative energy (kcal/mol)
1          C1-O2-C3-C4 179°; C5-C6-C7-O8 64°; C6-C7-O8-C9 75°; C7-O8-C9-N10 -173°     0.00
2          C1-O2-C3-C4 180°; C5-C6-C7-O8 108°; C6-C7-O8-C9 -76°; C7-O8-C9-N10 176°    0.40
3          C1-O2-C3-C4 -180°; C5-C6-C7-O8 -66°; C6-C7-O8-C9 179°; C7-O8-C9-N10 -179°  0.61
4          C1-O2-C3-C4 180°; C5-C6-C7-O8 67°; C6-C7-O8-C9 73°; C7-O8-C9-N10 13°       0.77

C#CC#Cc1nc(C#N)nn1[C@@H](N)OC

conformer  shape                                                             relative energy (kcal/mol)
1          N10-N11-C12-N13 -53°; N11-C12-N13-H18 60°; N11-C12-O14-C15 67°    0.00
2          N10-N11-C12-N13 122°; N11-C12-N13-H18 -168°; N11-C12-O14-C15 64°  0.60
3          N10-N11-C12-N13 -38°; N11-C12-N13-H18 174°; N11-C12-O14-C15 -65°  1.26
4          N10-N11-C12-N13 121°; N11-C12-N13-H18 -57°; N11-C12-O14-C15 64°   1.27

CCN(C)/C(=C/c1cncc(C=O)n1)S(=O)(=O)NC(F)(F)F

conformer  shape                                                                                                                             relative energy (kcal/mol)
1          C1-C2-N3-C4 68°; C2-N3-C5-C6 124°; C5-C6-C7-C8 149°; C10-C11-C12-O13 1°; N3-C5-S15-O16 141°; hydrogen bond N18-H···N14 1.88 Å     0.00
2          C1-C2-N3-C4 57°; C2-N3-C5-C6 -21°; C5-C6-C7-C8 151°; C10-C11-C12-O13 177°; N3-C5-S15-O16 145°; hydrogen bond N18-H···N14 2.02 Å   0.82
3          C1-C2-N3-C4 156°; C2-N3-C5-C6 -20°; C5-C6-C7-C8 152°; C10-C11-C12-O13 177°; N3-C5-S15-O16 142°; hydrogen bond N18-H···N14 2.02 Å  1.23
4          C1-C2-N3-C4 76°; C2-N3-C5-C6 122°; C5-C6-C7-C8 53°; C10-C11-C12-O13 0°; N3-C5-S15-O16 71°                                         4.44

CSc1cccc(/C=C\C2CCC2)c1

conformer  shape                                                     relative energy (kcal/mol)
1          C1-S2-C3-C4 -179°; C6-C7-C8-C9 142°; C8-C9-C10-C11 -146°  0.00
2          C1-S2-C3-C4 -179°; C6-C7-C8-C9 147°; C8-C9-C10-C11 -44°   1.22
3          C1-S2-C3-C4 -180°; C6-C7-C8-C9 -142°; C8-C9-C10-C11 142°  1.23
4          C1-S2-C3-C4 0°; C6-C7-C8-C9 -41°; C8-C9-C10-C11 -143°     1.78
5          C1-S2-C3-C4 -2°; C6-C7-C8-C9 28°; C8-C9-C10-C11 154°      2.68

C=C(C#CC)CO/C=C\CCl

conformer  shape                                                                       relative energy (kcal/mol)
1          C1-C2-C6-O7 3°; C2-C6-O7-C8 80°; C6-O7-C8-C9 -165°; C8-C9-C10-Cl11 105°     0.00
2          C1-C2-C6-O7 132°; C2-C6-O7-C8 -65°; C6-O7-C8-C9 147°; C8-C9-C10-Cl11 -123°  0.38
3          C1-C2-C6-O7 -1°; C2-C6-O7-C8 175°; C6-O7-C8-C9 166°; C8-C9-C10-Cl11 -116°   1.38

C#C/C(CC(N)=O)=N\C

conformer  shape                                                                                  relative energy (kcal/mol)
1          C2-C3-C4-C5 174°; C3-C4-C5-N6 10°; C4-C5-N6-H13 -178°; hydrogen bond N6-H···N8 1.95 Å  0.00
2          C2-C3-C4-C5 64°; C3-C4-C5-N6 -153°; C4-C5-N6-H13 -177°                                 2.69